# Computed enthalpies of homolysis of CCc1ccncn1 (gas phase, 298.15 K, machine-learned potential, ±0.5 kcal/mol)

| bond | radicals formed | enthalpy of homolysis (kcal/mol) |
| --- | --- | --- |
| C-C | [CH3] + [CH2]c1ccncn1 | 80.1 |
| C-C | [CH2]C + [c]1ccncn1 | 99.2 |
| C-H | [CH2]Cc1ccncn1 + [H] | 102.0 |
| C-H | C[CH]c1ccncn1 + [H] | 88.2 |
| C-H | CCc1[c]cncn1 + [H] | 113.8 |
| C-H | CCc1c[c]ncn1 + [H] | 106.6 |
| C-H | CCc1ccn[c]n1 + [H] | 108.5 |